## Heats of reaction (computed, gas phase, 298.15 K, machine-learned potential, ±0.6 kcal/mol)

| reaction | heat of reaction (kcal/mol) | Gibbs energy of reaction (kcal/mol) |
| --- | --- | --- |
| NCCN=CCCO + chlorine, ClCl → NC(Cl)CN=CCCO + hydrogen chloride, Cl | -32.6 | -32.6 |
| NCCN=CCCO → NCCN=CCC=O + hydrogen, [H][H] | 21.1 | 11.5 |
| NCCN=CCO + hydrogen, [H][H] → NCCNCCO | -19.2 | -10.4 |
| NCCN=CCO → NCCN=CC=O + hydrogen, [H][H] | 20.7 | 11.8 |
| NCN=CCC(F)(F)F + hydrogen, [H][H] → NCNCCC(F)(F)F | -20.9 | -12.4 |
| NCN=CCC(F)(F)F + chlorine, ClCl → NCN=CC(Cl)C(F)(F)F + hydrogen chloride, Cl | -23.7 | -23.1 |
| NCN=CCC1CC1 + hydrogen, [H][H] → CC(C)CC=NCN | -38.0 | -30.1 |
| NCN=CCC1CC1 + chlorine, ClCl → NCN=CCC1(Cl)CC1 + hydrogen chloride, Cl | -30.1 | -29.3 |
| NCN=CCC=O + water, O → NCN=CCC(O)O | -10.5 | 1.6 |
| NCN=CCC=O + chlorine, ClCl → NC(Cl)N=CCC=O + hydrogen chloride, Cl | -33.8 | -33.1 |
| NCN=CCCl + methane, C → CC=NCN + chloromethane, CCl | 2.2 | 1.0 |
| NCN=CC[N+](=O)[O-] + methane, C → C=NCN + CC[N+](=O)[O-] | 4.7 | 2.8 |
| NCN=CC[N+](=O)[O-] + chlorine, ClCl → NCN=CC(Cl)[N+](=O)[O-] + hydrogen chloride, Cl | -23.7 | -23.1 |
| O=C(O)CC=NCF + methane, C → CCC=NCF + formic acid, O=CO | 7.6 | 5.3 |
| O=C(O)CC=NCF + chlorine, ClCl → O=C(O)C(Cl)C=NCF + hydrogen chloride, Cl | -22.5 | -22.0 |
| O=C(O)CC=NCS + hydrogen, [H][H] → O=C(O)CCNCS | -24.5 | -15.7 |
| O=C(O)CC=NCS → CC=NCS + carbon dioxide, O=C=O | -8.3 | -19.4 |
| O=C(O)CN=CCBr + methane, C → CCN=CCBr + formic acid, O=CO | 6.3 | 4.1 |
| O=C(O)CN=CCBr + hydrogen chloride, Cl → O=C(O)CN=CCCl + hydrogen bromide, Br | 2.8 | 2.7 |
| O=C(O)CN=CCCl + chlorine, ClCl → O=C(O)CN=CC(Cl)Cl + hydrogen chloride, Cl | -25.3 | -24.9 |
| O=C(O)CN=CCCl → CN=CCCl + carbon dioxide, O=C=O | -8.6 | -19.4 |
| O=C(O)CN=CCF + chlorine, ClCl → O=C(O)C(Cl)N=CCF + hydrogen chloride, Cl | -27.3 | -26.9 |
| O=C(O)CN=CCF + methylamine, CN → CNC(=O)CN=CCF + water, O | -10.0 | -9.6 |